Geometry and vibrations (calculated, gas phase, Å, at the energy minimum)

C=C[C@@H](S/C=C\c1ccco1)C1CC1, C12H14OS:

28
C=C[C@@H](S/C=C\c1ccco1)C1CC1
C -0.11 -3.44 -0.83
C -0.53 -2.24 -1.22
C -1.14 -1.23 -0.30
S -0.12 0.29 -0.22
C 1.40 -0.36 0.33
C 2.48 0.36 0.66
C 2.60 1.79 0.65
C 1.78 2.84 0.35
C 2.54 4.03 0.56
C 3.77 3.63 0.96
O 3.83 2.27 1.02
C -2.50 -0.80 -0.76
C -3.46 -0.23 0.25
C -3.69 -1.61 -0.32
H -0.19 -3.75 0.21
H 0.31 -4.15 -1.53
H -0.44 -1.94 -2.26
H -1.21 -1.64 0.71
H 1.45 -1.44 0.37
H 3.37 -0.18 0.97
H 0.75 2.77 0.03
H 2.21 5.05 0.43
H 4.67 4.15 1.23
H -2.54 -0.38 -1.76
H -4.12 0.57 -0.07
H -3.11 -0.16 1.27
H -3.50 -2.45 0.32
H -4.50 -1.74 -1.02

Frequencies (harmonic, cm-1): 18, 36, 59, 67, 79, 97, 146, 181, 207, 247, 259, 286, 377, 425, 433, 468, 583, 605, 640, 647, 697, 728, 748, 762, 799, 806, 828, 844, 877, 879, 900, 932, 938, 939, 958, 971, 996, 1018, 1042, 1053, 1076, 1115, 1136, 1148, 1170, 1172, 1197, 1201, 1222, 1229, 1240, 1280, 1285, 1319, 1382, 1418, 1423, 1462, 1476, 1518, 1531, 1607, 1643, 1685, 3051, 3140, 3144, 3149, 3157, 3162, 3177, 3196, 3232, 3236, 3244, 3262, 3278, 3292
Zero-point energy: 599.5 kJ/mol
Entropy at 298.15 K (vibrations below 60 cm^-1 counted as 60): 504.9 J/(mol K)
Rotational constants (GHz): 1.384, 0.273, 0.236

C[S@@](=O)CB[SiH3], C2H9BOSSi:

15
C[S@@](=O)CB[SiH3]
C -2.12 -1.00 -1.21
S -0.69 -0.97 -0.12
O 0.49 -1.31 -0.96
C -0.60 0.81 0.11
B 0.79 1.26 0.69
Si 2.32 0.05 1.18
H -2.30 -2.04 -1.48
H -1.88 -0.42 -2.10
H -2.98 -0.59 -0.69
H -0.73 1.28 -0.87
H -1.42 1.15 0.75
H 0.92 2.44 0.80
H 3.21 -0.07 0.00
H 3.10 0.69 2.27
H 1.90 -1.28 1.64

Frequencies (harmonic, cm-1): 47, 91, 115, 174, 213, 230, 296, 346, 400, 444, 538, 584, 636, 708, 718, 826, 897, 900, 936, 950, 962, 978, 1071, 1106, 1136, 1208, 1332, 1366, 1454, 1474, 2222, 2242, 2257, 2605, 3001, 3041, 3064, 3146, 3159
Zero-point energy: 280.3 kJ/mol
Entropy at 298.15 K (vibrations below 60 cm^-1 counted as 60): 392.0 J/(mol K)
Rotational constants (GHz): 4.891, 1.324, 1.128

O=C[C@@H](/C=C\CC(=O)O)CO, C7H10O4:

21
O=C[C@@H](/C=C\CC(=O)O)CO
O -1.28 1.59 2.42
C -0.50 1.17 1.59
C -0.86 0.12 0.56
C 0.06 -1.04 0.72
C 1.00 -1.43 -0.15
C 1.30 -0.78 -1.46
C 2.12 0.49 -1.34
O 2.14 1.22 -0.38
O 2.81 0.73 -2.46
C -2.32 -0.30 0.69
O -3.21 0.78 0.50
H 0.54 1.53 1.55
H -0.71 0.60 -0.42
H -0.05 -1.61 1.64
H 1.61 -2.29 0.11
H 0.38 -0.48 -1.97
H 1.81 -1.46 -2.14
H 3.26 1.57 -2.33
H -2.47 -0.76 1.67
H -2.56 -1.04 -0.07
H -3.08 1.37 1.25

Frequencies (harmonic, cm-1): 27, 40, 65, 88, 132, 148, 202, 226, 276, 327, 422, 447, 484, 512, 534, 564, 643, 675, 710, 758, 853, 896, 926, 955, 1001, 1015, 1045, 1090, 1123, 1125, 1169, 1212, 1229, 1253, 1282, 1312, 1337, 1391, 1411, 1413, 1434, 1437, 1475, 1508, 1706, 1758, 1815, 3005, 3021, 3048, 3052, 3105, 3124, 3147, 3179, 3769, 3806
Zero-point energy: 440.9 kJ/mol
Entropy at 298.15 K (vibrations below 60 cm^-1 counted as 60): 451.6 J/(mol K)
Rotational constants (GHz): 1.921, 0.567, 0.524

O=C(/C=C/C1CCC1)Cc1ccccc1, C14H16O:

31
O=C(/C=C/C1CCC1)Cc1ccccc1
O 2.36 -2.86 -0.33
C 1.91 -1.76 -0.06
C 0.87 -1.62 0.97
C 0.26 -0.47 1.30
C -0.81 -0.34 2.31
C -0.72 0.80 3.36
C -2.24 0.99 3.23
C -2.16 0.28 1.87
C 2.38 -0.53 -0.82
C 1.36 -0.08 -1.85
C 0.83 -1.00 -2.75
C -0.10 -0.60 -3.70
C -0.52 0.73 -3.76
C 0.01 1.65 -2.86
C 0.94 1.24 -1.91
H 0.59 -2.55 1.46
H 0.53 0.44 0.78
H -0.98 -1.30 2.81
H -0.18 1.65 2.94
H -0.30 0.56 4.33
H -2.64 2.00 3.26
H -2.77 0.38 3.96
H -2.00 0.99 1.06
H -2.96 -0.41 1.58
H 3.31 -0.81 -1.31
H 2.59 0.29 -0.13
H 1.15 -2.03 -2.71
H -0.51 -1.32 -4.40
H -1.24 1.04 -4.50
H -0.30 2.69 -2.90
H 1.35 1.97 -1.22

Frequencies (harmonic, cm-1): 17, 36, 39, 78, 92, 103, 157, 167, 233, 284, 327, 359, 378, 411, 467, 492, 527, 574, 628, 645, 690, 714, 749, 782, 798, 823, 853, 863, 893, 914, 931, 940, 954, 962, 991, 993, 1008, 1008, 1019, 1041, 1051, 1097, 1104, 1154, 1173, 1192, 1202, 1207, 1222, 1231, 1258, 1260, 1265, 1284, 1286, 1300, 1304, 1328, 1342, 1369, 1384, 1480, 1482, 1490, 1492, 1517, 1533, 1632, 1653, 1689, 1725, 3055, 3058, 3060, 3068, 3072, 3114, 3119, 3123, 3137, 3146, 3166, 3168, 3177, 3187, 3196, 3208
Zero-point energy: 692.0 kJ/mol
Entropy at 298.15 K (vibrations below 60 cm^-1 counted as 60): 497.0 J/(mol K)
Rotational constants (GHz): 0.784, 0.375, 0.288

O=C(/C=C\C1CCC1)Cc1ccccc1, C14H16O:

31
O=C(/C=C\C1CCC1)Cc1ccccc1
O -1.22 1.26 0.63
C -0.43 0.45 1.07
C -0.33 -0.94 0.57
C -1.24 -1.54 -0.22
C -2.48 -0.94 -0.77
C -2.40 -0.28 -2.18
C -3.81 -0.84 -2.46
C -3.57 -1.88 -1.34
C 0.56 0.83 2.15
C 1.94 0.98 1.56
C 2.18 1.96 0.60
C 3.44 2.10 0.03
C 4.47 1.26 0.41
C 4.25 0.28 1.37
C 2.98 0.14 1.94
H 0.54 -1.50 0.89
H -1.03 -2.56 -0.51
H -2.90 -0.22 -0.08
H -2.24 0.79 -2.21
H -1.65 -0.78 -2.80
H -4.03 -1.20 -3.46
H -4.58 -0.12 -2.17
H -3.12 -2.79 -1.75
H -4.40 -2.14 -0.69
H 0.22 1.78 2.58
H 0.57 0.07 2.93
H 1.37 2.61 0.29
H 3.61 2.87 -0.71
H 5.46 1.37 -0.03
H 5.05 -0.38 1.68
H 2.81 -0.62 2.69

Frequencies (harmonic, cm-1): 14, 26, 33, 42, 89, 121, 168, 195, 213, 307, 340, 347, 405, 410, 462, 498, 541, 610, 627, 670, 708, 723, 752, 771, 790, 801, 851, 861, 881, 915, 933, 938, 953, 960, 989, 990, 1004, 1007, 1018, 1043, 1050, 1091, 1110, 1125, 1149, 1173, 1200, 1202, 1220, 1234, 1239, 1249, 1256, 1266, 1276, 1281, 1296, 1334, 1349, 1365, 1458, 1478, 1483, 1489, 1491, 1517, 1532, 1632, 1652, 1660, 1737, 3049, 3056, 3060, 3071, 3099, 3116, 3121, 3127, 3128, 3140, 3170, 3171, 3176, 3187, 3198, 3208
Zero-point energy: 691.9 kJ/mol
Entropy at 298.15 K (vibrations below 60 cm^-1 counted as 60): 495.4 J/(mol K)
Rotational constants (GHz): 1.455, 0.254, 0.249

Cn1c(B(O)OC(C)(C)C)nc2cc(Cl)ccc21, C12H16BClN2O2:

34
Cn1c(B(O)OC(C)(C)C)nc2cc(Cl)ccc21
C 1.62 0.54 1.33
N 0.99 -0.71 0.97
C -0.04 -0.92 0.09
B -0.84 0.12 -0.79
O -1.81 -0.41 -1.57
O -0.55 1.44 -0.72
C -1.23 2.48 -1.46
C -1.06 2.25 -2.95
C -0.53 3.76 -1.04
C -2.69 2.52 -1.06
N -0.37 -2.20 -0.01
C 0.47 -2.86 0.85
C 0.57 -4.22 1.15
C 1.53 -4.60 2.06
Cl 1.70 -6.28 2.48
C 2.39 -3.68 2.68
C 2.31 -2.33 2.40
C 1.33 -1.94 1.47
H 2.68 0.51 1.08
H 1.51 0.71 2.40
H 1.14 1.34 0.79
H -1.82 -1.37 -1.44
H -1.55 1.33 -3.26
H -0.00 2.20 -3.21
H -1.51 3.08 -3.50
H -0.97 4.62 -1.55
H -0.62 3.91 0.03
H 0.53 3.71 -1.29
H -2.78 2.65 0.02
H -3.20 1.60 -1.34
H -3.19 3.36 -1.55
H -0.08 -4.95 0.68
H 3.12 -4.04 3.39
H 2.97 -1.62 2.87

Frequencies (harmonic, cm-1): 27, 40, 65, 83, 107, 110, 123, 169, 190, 199, 216, 246, 263, 269, 283, 287, 307, 340, 346, 362, 402, 424, 434, 461, 466, 556, 593, 619, 621, 646, 709, 711, 740, 752, 770, 772, 810, 847, 891, 914, 936, 939, 941, 949, 969, 1058, 1062, 1080, 1101, 1128, 1149, 1160, 1172, 1228, 1258, 1267, 1287, 1293, 1313, 1354, 1388, 1405, 1406, 1427, 1437, 1448, 1459, 1479, 1482, 1495, 1496, 1505, 1508, 1511, 1512, 1516, 1530, 1543, 1623, 1656, 3040, 3042, 3047, 3047, 3112, 3116, 3118, 3123, 3128, 3145, 3148, 3184, 3196, 3216, 3220, 3730
Zero-point energy: 719.3 kJ/mol
Entropy at 298.15 K (vibrations below 60 cm^-1 counted as 60): 565.0 J/(mol K)
Rotational constants (GHz): 1.196, 0.149, 0.137